Calculated bond dissociation enthalpies (gas phase, 298.15 K, some bonds left out, from a machine-learned potential, ±0.5 kcal/mol)

CC(=O)OCC(N)CC(C)(C)C:

bond: radicals formed, bond dissociation enthalpy (kcal/mol)
C-C: methyl radical ([CH3]) + CC(C)(C)CC(N)CO[C]=O, 93.9
C-O: acetyl radical (C[C]=O) + CC(C)(C)CC(N)C[O], 99.3
C-O: CC([O])=O + [CH2]C(N)CC(C)(C)C, 89.8
C-C: [CH2]OC(C)=O + CC(C)(C)C[CH]N, 81.3
C-N: CC(=O)OC[CH]CC(C)(C)C + amino radical ([NH2]), 84.1
C-C: CC(=O)OC[CH]N + [CH2]C(C)(C)C, 78.4
C-C: [CH2]C(N)COC(C)=O + tert-butyl radical (C[C](C)C), 85.0
C-C: C[C](C)CC(N)COC(C)=O + methyl radical ([CH3]), 84.8
C-H: [CH2]C(=O)OCC(N)CC(C)(C)C + hydrogen atom ([H]), 98.3
C-H: CC(=O)O[CH]C(N)CC(C)(C)C + hydrogen atom ([H]), 98.1
C-H: CC(=O)OC[C](N)CC(C)(C)C + hydrogen atom ([H]), 87.3
N-H: CC(=O)OCC([NH])CC(C)(C)C + hydrogen atom ([H]), 100.3
C-H: CC(=O)OCC(N)[CH]C(C)(C)C + hydrogen atom ([H]), 98.9
C-H: [CH2]C(C)(C)CC(N)COC(C)=O + hydrogen atom ([H]), 101.7

OB(OC(F)(F)F)c1nonc1OC(F)(F)F:

B-O: hydroxyl radical ([OH]) + FC(F)(F)O[B]c1nonc1OC(F)(F)F, 151.6
B-O: O[B]c1nonc1OC(F)(F)F + [O]C(F)(F)F, 146.1
C-O: [O]B(O)c1nonc1OC(F)(F)F + F[C](F)F, 109.3
C-F: OB(O[C](F)F)c1nonc1OC(F)(F)F + fluorine atom ([F]), 127.7
C-B: O[B]OC(F)(F)F + FC(F)(F)Oc1[c]non1, 126.8
C-O: OB(OC(F)(F)F)c1[c]non1 + [O]C(F)(F)F, 111.6
C-O: [O]c1nonc1B(O)OC(F)(F)F + F[C](F)F, 82.9
C-F: OB(OC(F)(F)F)c1nonc1O[C](F)F + fluorine atom ([F]), 127.0
O-H: [O]B(OC(F)(F)F)c1nonc1OC(F)(F)F + hydrogen atom ([H]), 118.9

CC(=O)OCC(Br)CO:

C-C: methyl radical ([CH3]) + O=[C]OCC(Br)CO, 96.7
C-O: acetyl radical (C[C]=O) + [O]CC(Br)CO, 101.1
C-O: CC([O])=O + [CH2]C(Br)CO, 87.7
C-C: [CH2]OC(C)=O + OC[CH]Br, 91.7
C-Br: CC(=O)OC[CH]CO + bromine atom ([Br]), 71.7
C-C: CC(=O)OC[CH]Br + [CH2]O, 89.3
C-O: [CH2]C(Br)COC(C)=O + hydroxyl radical ([OH]), 95.1
C-H: [CH2]C(=O)OCC(Br)CO + hydrogen atom ([H]), 100.6
C-H: CC(=O)O[CH]C(Br)CO + hydrogen atom ([H]), 96.9
C-H: CC(=O)OC[C](Br)CO + hydrogen atom ([H]), 97.5
O-H: CC(=O)OCC(Br)C[O] + hydrogen atom ([H]), 108.6

Nc1nc(=O)[nH]cc1-c1ccc(F)cc1:

C-N: amino radical ([NH2]) + O=c1n[c]c(-c2ccc(F)cc2)c[nH]1, 106.6
C-C: Nc1[c]c[nH]c(=O)n1 + Fc1cc[c]cc1, 121.7
C-F: Nc1nc(=O)[nH]cc1-c1cc[c]cc1 + fluorine atom ([F]), 126.5
N-H: [NH]c1nc(=O)[nH]cc1-c1ccc(F)cc1 + hydrogen atom ([H]), 110.9
N-H: NC1=NC(=O)[N]C=C1c1ccc(F)cc1 + hydrogen atom ([H]), 99.5
C-H: Nc1nc(=O)[nH][c]c1-c1ccc(F)cc1 + hydrogen atom ([H]), 112.6
C-H: Nc1nc(=O)[nH]cc1-c1[c]cc(F)cc1 + hydrogen atom ([H]), 113.3
C-H: Nc1nc(=O)[nH]cc1-c1c[c]c(F)cc1 + hydrogen atom ([H]), 115.3

NCCOC(=O)NCS:

C-N: amino radical ([NH2]) + [CH2]COC(=O)NCS, 87.0
C-C: [CH2]N + [CH2]OC(=O)NCS, 83.0
C-O: [CH2]CN + [O]C(=O)NCS, 91.6
C-O: NCC[O] + O=[C]NCS, 100.5
C-N: NCCO[C]=O + [NH]CS, 101.4
C-N: [NH]C(=O)OCCN + [CH2]S, 90.8
C-S: [CH2]NC(=O)OCCN + sulfanyl radical ([SH]), 69.6
N-H: [NH]CCOC(=O)NCS + hydrogen atom ([H]), 101.3
C-H: N[CH]COC(=O)NCS + hydrogen atom ([H]), 91.5
C-H: NC[CH]OC(=O)NCS + hydrogen atom ([H]), 98.3
N-H: NCCOC(=O)[N]CS + hydrogen atom ([H]), 107.7
C-H: NCCOC(=O)N[CH]S + hydrogen atom ([H]), 92.6
S-H: NCCOC(=O)NC[S] + hydrogen atom ([H]), 88.3

CON1CCC(O)CC1=O:

C-O: methyl radical ([CH3]) + [O]N1CCC(O)CC1=O, 59.2
N-O: methoxy radical (C[O]) + O=C1CC(O)CC[N]1, 59.8
C-O: CON1CC[CH]CC1=O + hydroxyl radical ([OH]), 95.9
C-H: [CH2]ON1CCC(O)CC1=O + hydrogen atom ([H]), 98.6
C-H: CON1[CH]CC(O)CC1=O + hydrogen atom ([H]), 93.4
C-H: CON1C[CH]C(O)CC1=O + hydrogen atom ([H]), 101.3
C-H: CON1CC[C](O)CC1=O + hydrogen atom ([H]), 95.0
O-H: CON1CCC([O])CC1=O + hydrogen atom ([H]), 107.4
C-H: CON1CCC(O)[CH]C1=O + hydrogen atom ([H]), 96.1